## Bond lengths and angles, calculated (isolated molecules, atoms numbered as in the SMILES, hydrogens last)

### OB(O)C1CC[C@H]2CCC[C@@H]2CC1

| bond | length (Å) |
| --- | --- |
| O1-B2 | 1.365 |
| B2-O3 | 1.364 |
| B2-C4 | 1.587 |
| C4-C5 | 1.540 |
| C5-C6 | 1.528 |
| C6-C7 | 1.524 |
| C7-C8 | 1.551 |
| C8-C9 | 1.534 |
| C9-C10 | 1.524 |
| C10-C11 | 1.528 |
| C11-C12 | 1.520 |
| C12-C13 | 1.538 |
| C13-C4 | 1.541 |
| C11-C7 | 1.543 |

| angle | value (degrees) |
| --- | --- |
| O1-B2-O3 | 114.2 |
| O1-B2-C4 | 122.6 |
| O3-B2-C4 | 123.2 |
| B2-C4-C5 | 115.4 |
| B2-C4-C13 | 114.9 |
| C5-C4-C13 | 112.2 |
| C4-C5-C6 | 117.6 |
| C5-C6-C7 | 114.9 |
| C6-C7-C8 | 112.5 |
| C6-C7-C11 | 112.1 |
| C8-C7-C11 | 105.2 |
| C7-C8-C9 | 106.0 |
| C8-C9-C10 | 103.0 |
| C9-C10-C11 | 102.7 |

### OB(O)[C@H]1CC[C@@H]2CCC[C@@H]2CC1

| bond | length (Å) |
| --- | --- |
| O1-B2 | 1.369 |
| B2-O3 | 1.363 |
| B2-C4 | 1.582 |
| C4-C5 | 1.536 |
| C5-C6 | 1.528 |
| C6-C7 | 1.524 |
| C7-C8 | 1.540 |
| C8-C9 | 1.524 |
| C9-C10 | 1.523 |
| C10-C11 | 1.536 |
| C11-C12 | 1.523 |
| C12-C13 | 1.530 |
| C13-C4 | 1.530 |
| C11-C7 | 1.562 |

| angle | value (degrees) |
| --- | --- |
| O1-B2-O3 | 117.1 |
| O1-B2-C4 | 124.4 |
| O3-B2-C4 | 118.5 |
| B2-C4-C5 | 109.3 |
| B2-C4-C13 | 112.9 |
| C5-C4-C13 | 114.3 |
| C4-C5-C6 | 115.5 |
| C5-C6-C7 | 115.3 |
| C6-C7-C8 | 111.5 |
| C6-C7-C11 | 117.1 |
| C8-C7-C11 | 105.1 |
| C7-C8-C9 | 104.9 |
| C8-C9-C10 | 101.7 |
| C9-C10-C11 | 104.3 |

### O=C[C@H]1S[C@H]1/C=N/[C@H]1CC[C@@H]([C@@H](O)[C@@H]2CC[C@@H]3NCN[C@H]23)C1

| bond | length (Å) |
| --- | --- |
| O1=C2 | 1.209 |
| C2-C3 | 1.499 |
| C3-S4 | 1.819 |
| S4-C5 | 1.816 |
| C5-C6 | 1.483 |
| C6=N7 | 1.265 |
| N7-C8 | 1.455 |
| C8-C9 | 1.528 |
| C9-C10 | 1.531 |
| C10-C11 | 1.547 |
| C11-C12 | 1.523 |
| C12-O13 | 1.420 |
| C12-C14 | 1.527 |
| C14-C15 | 1.528 |
| C15-C16 | 1.532 |
| C16-C17 | 1.542 |
| C17-N18 | 1.469 |
| N18-C19 | 1.457 |
| C19-N20 | 1.471 |
| N20-C21 | 1.486 |
| C11-C22 | 1.546 |
| C5-C3 | 1.488 |
| C22-C8 | 1.530 |
| C21-C14 | 1.535 |
| C21-C17 | 1.566 |

| angle | value (degrees) |
| --- | --- |
| O1-C2-C3 | 121.3 |
| C2-C3-S4 | 115.6 |
| C2-C3-C5 | 121.9 |
| S4-C3-C5 | 65.7 |
| C3-S4-C5 | 48.3 |
| S4-C5-C6 | 118.7 |
| S4-C5-C3 | 66.0 |
| C6-C5-C3 | 121.4 |
| C5-C6-N7 | 120.9 |
| C6-N7-C8 | 118.6 |
| N7-C8-C9 | 108.5 |
| N7-C8-C22 | 108.8 |
| C9-C8-C22 | 102.3 |
| C8-C9-C10 | 103.2 |